Effects of one substituent (computed, isolated molecules, 298.15 K, ±0.6 kcal/mol)

**Bond dissociation enthalpy**

substituent,molecule,product,bond dissociation enthalpy (kcal/mol)
aminomethyl,CC(=O)c1ccc2ccc(CN)cc2n1,CC(=O)c1[c]cc2ccc(CN)cc2n1 + [H],115.1
isopropyl,CC(=O)c1ccc2ccc(C(C)C)cc2n1,CC(=O)c1[c]cc2ccc(C(C)C)cc2n1 + [H],115.1
tert-butyl,CC(=O)c1ccc2ccc(C(C)(C)C)cc2n1,CC(=O)c1[c]cc2ccc(C(C)(C)C)cc2n1 + [H],115.1
H,CC(=O)c1ccc2ccccc2n1,CC(=O)c1[c]cc2ccccc2n1 + [H],115.1
ethyl,CCc1ccc2ccc(C(C)=O)nc2c1,CCc1ccc2c[c]c(C(C)=O)nc2c1 + [H],115.2
methyl,CC(=O)c1ccc2ccc(C)cc2n1,CC(=O)c1[c]cc2ccc(C)cc2n1 + [H],115.2
cyclopropyl,CC(=O)c1ccc2ccc(C3CC3)cc2n1,CC(=O)c1[c]cc2ccc(C3CC3)cc2n1 + [H],115.2
methoxycarbonyl,COC(=O)c1ccc2ccc(C(C)=O)nc2c1,COC(=O)c1ccc2c[c]c(C(C)=O)nc2c1 + [H],115.2
hydroxymethyl,CC(=O)c1ccc2ccc(CO)cc2n1,CC(=O)c1[c]cc2ccc(CO)cc2n1 + [H],115.2
vinyl,C=Cc1ccc2ccc(C(C)=O)nc2c1,C=Cc1ccc2c[c]c(C(C)=O)nc2c1 + [H],115.2
carboxy,CC(=O)c1ccc2ccc(C(=O)O)cc2n1,CC(=O)c1[c]cc2ccc(C(=O)O)cc2n1 + [H],115.2
ethynyl,C#Cc1ccc2ccc(C(C)=O)nc2c1,C#Cc1ccc2c[c]c(C(C)=O)nc2c1 + [H],115.2
acetyl,CC(=O)c1ccc2ccc(C(C)=O)nc2c1,CC(=O)c1ccc2c[c]c(C(C)=O)nc2c1 + [H],115.2
carbamoyl,CC(=O)c1ccc2ccc(C(N)=O)cc2n1,CC(=O)c1[c]cc2ccc(C(N)=O)cc2n1 + [H],115.3
formyl,CC(=O)c1ccc2ccc(C=O)cc2n1,CC(=O)c1[c]cc2ccc(C=O)cc2n1 + [H],115.3
methylthio,CSc1ccc2ccc(C(C)=O)nc2c1,CSc1ccc2c[c]c(C(C)=O)nc2c1 + [H],115.3
acetamido,CC(=O)Nc1ccc2ccc(C(C)=O)nc2c1,CC(=O)Nc1ccc2c[c]c(C(C)=O)nc2c1 + [H],115.3
acetoxy,CC(=O)Oc1ccc2ccc(C(C)=O)nc2c1,CC(=O)Oc1ccc2c[c]c(C(C)=O)nc2c1 + [H],115.3
amino,CC(=O)c1ccc2ccc(N)cc2n1,CC(=O)c1[c]cc2ccc(N)cc2n1 + [H],115.3
methoxy,COc1ccc2ccc(C(C)=O)nc2c1,COc1ccc2c[c]c(C(C)=O)nc2c1 + [H],115.3
dimethylamino,CC(=O)c1ccc2ccc(N(C)C)cc2n1,CC(=O)c1[c]cc2ccc(N(C)C)cc2n1 + [H],115.3
mercapto,CC(=O)c1ccc2ccc(S)cc2n1,CC(=O)c1[c]cc2ccc(S)cc2n1 + [H],115.4
methylsulfonyl,CC(=O)c1ccc2ccc(S(C)(=O)=O)cc2n1,CC(=O)c1[c]cc2ccc(S(C)(=O)=O)cc2n1 + [H],115.4
trifluoromethyl,CC(=O)c1ccc2ccc(C(F)(F)F)cc2n1,CC(=O)c1[c]cc2ccc(C(F)(F)F)cc2n1 + [H],115.4
chloro,CC(=O)c1ccc2ccc(Cl)cc2n1,CC(=O)c1[c]cc2ccc(Cl)cc2n1 + [H],115.4
bromo,CC(=O)c1ccc2ccc(Br)cc2n1,CC(=O)c1[c]cc2ccc(Br)cc2n1 + [H],115.4
hydroxy,CC(=O)c1ccc2ccc(O)cc2n1,CC(=O)c1[c]cc2ccc(O)cc2n1 + [H],115.4
fluoro,CC(=O)c1ccc2ccc(F)cc2n1,CC(=O)c1[c]cc2ccc(F)cc2n1 + [H],115.4
cyano,CC(=O)c1ccc2ccc(C#N)cc2n1,CC(=O)c1[c]cc2ccc(C#N)cc2n1 + [H],115.4
nitro,CC(=O)c1ccc2ccc([N+](=O)[O-])cc2n1,CC(=O)c1[c]cc2ccc([N+](=O)[O-])cc2n1 + [H],115.5

substituent,molecule,product,bond dissociation enthalpy (kcal/mol)
tert-butyl,C=Cc1ccc2cccc(C(C)(C)C)c2c1,C=Cc1ccc2cc[c]c(C(C)(C)C)c2c1 + [H],109.9
acetyl,C=Cc1ccc2cccc(C(C)=O)c2c1,C=Cc1ccc2cc[c]c(C(C)=O)c2c1 + [H],110.8
carbamoyl,C=Cc1ccc2cccc(C(N)=O)c2c1,C=Cc1ccc2cc[c]c(C(N)=O)c2c1 + [H],111.4
isopropyl,C=Cc1ccc2cccc(C(C)C)c2c1,C=Cc1ccc2cc[c]c(C(C)C)c2c1 + [H],111.4
dimethylamino,C=Cc1ccc2cccc(N(C)C)c2c1,C=Cc1ccc2cc[c]c(N(C)C)c2c1 + [H],112.3
ethyl,C=Cc1ccc2cccc(CC)c2c1,C=Cc1ccc2cc[c]c(CC)c2c1 + [H],112.4
aminomethyl,C=Cc1ccc2cccc(CN)c2c1,C=Cc1ccc2cc[c]c(CN)c2c1 + [H],112.5
cyclopropyl,C=Cc1ccc2cccc(C3CC3)c2c1,C=Cc1ccc2cc[c]c(C3CC3)c2c1 + [H],112.6
methyl,C=Cc1ccc2cccc(C)c2c1,C=Cc1ccc2cc[c]c(C)c2c1 + [H],112.6
hydroxymethyl,C=Cc1ccc2cccc(CO)c2c1,C=Cc1ccc2cc[c]c(CO)c2c1 + [H],112.7
vinyl,C=Cc1ccc2cccc(C=C)c2c1,C=Cc1ccc2cc[c]c(C=C)c2c1 + [H],112.7
H,C=Cc1ccc2ccccc2c1,C=Cc1ccc2cc[c]cc2c1 + [H],112.8
methoxy,C=Cc1ccc2cccc(OC)c2c1,C=Cc1ccc2cc[c]c(OC)c2c1 + [H],112.8
methoxycarbonyl,C=Cc1ccc2cccc(C(=O)OC)c2c1,C=Cc1ccc2cc[c]c(C(=O)OC)c2c1 + [H],112.9
acetamido,C=Cc1ccc2cccc(NC(C)=O)c2c1,C=Cc1ccc2cc[c]c(NC(C)=O)c2c1 + [H],112.9
phenyl,C=Cc1ccc2cccc(-c3ccccc3)c2c1,C=Cc1ccc2cc[c]c(-c3ccccc3)c2c1 + [H],113.0
carboxy,C=Cc1ccc2cccc(C(=O)O)c2c1,C=Cc1ccc2cc[c]c(C(=O)O)c2c1 + [H],113.0
methylthio,C=Cc1ccc2cccc(SC)c2c1,C=Cc1ccc2cc[c]c(SC)c2c1 + [H],113.2
formyl,C=Cc1ccc2cccc(C=O)c2c1,C=Cc1ccc2cc[c]c(C=O)c2c1 + [H],113.2
amino,C=Cc1ccc2cccc(N)c2c1,C=Cc1ccc2cc[c]c(N)c2c1 + [H],113.3
mercapto,C=Cc1ccc2cccc(S)c2c1,C=Cc1ccc2cc[c]c(S)c2c1 + [H],113.4
hydroxy,C=Cc1ccc2cccc(O)c2c1,C=Cc1ccc2cc[c]c(O)c2c1 + [H],113.6
bromo,C=Cc1ccc2cccc(Br)c2c1,C=Cc1ccc2cc[c]c(Br)c2c1 + [H],113.8
trifluoromethyl,C=Cc1ccc2cccc(C(F)(F)F)c2c1,C=Cc1ccc2cc[c]c(C(F)(F)F)c2c1 + [H],113.9
ethynyl,C#Cc1cccc2ccc(C=C)cc12,C#Cc1[c]ccc2ccc(C=C)cc12 + [H],114.0
chloro,C=Cc1ccc2cccc(Cl)c2c1,C=Cc1ccc2cc[c]c(Cl)c2c1 + [H],114.4
cyano,C=Cc1ccc2cccc(C#N)c2c1,C=Cc1ccc2cc[c]c(C#N)c2c1 + [H],114.5
methylsulfonyl,C=Cc1ccc2cccc(S(C)(=O)=O)c2c1,C=Cc1ccc2cc[c]c(S(C)(=O)=O)c2c1 + [H],114.7
acetoxy,C=Cc1ccc2cccc(OC(C)=O)c2c1,C=Cc1ccc2cc[c]c(OC(C)=O)c2c1 + [H],114.8
nitro,C=Cc1ccc2cccc([N+](=O)[O-])c2c1,C=Cc1ccc2cc[c]c([N+](=O)[O-])c2c1 + [H],115.2
fluoro,C=Cc1ccc2cccc(F)c2c1,C=Cc1ccc2cc[c]c(F)c2c1 + [H],115.4

**Deprotonation enthalpy**

substituent,molecule,product,deprotonation enthalpy (kcal/mol)
nitro,O=C(C[N+](=O)[O-])OP(=O)(O)O,O=C(C[N+](=O)[O-])OP(=O)([O-])O,307.6
4-nitrophenyl,O=C(Cc1ccc([N+](=O)[O-])cc1)OP(=O)(O)O,O=C(Cc1ccc([N+](=O)[O-])cc1)OP(=O)([O-])O,312.1
carboxymethyl,O=C(O)CCC(=O)OP(=O)(O)O,O=C(O)CCC(=O)OP(=O)([O-])O,312.5
trifluoromethyl,O=C(CC(F)(F)F)OP(=O)(O)O,O=C(CC(F)(F)F)OP(=O)([O-])O,312.7
methylsulfonyl,CS(=O)(=O)CC(=O)OP(=O)(O)O,CS(=O)(=O)CC(=O)OP(=O)([O-])O,313.2
4-cyanophenyl,N#Cc1ccc(CC(=O)OP(=O)(O)O)cc1,N#Cc1ccc(CC(=O)OP(=O)([O-])O)cc1,313.5
hydroxy,O=C(CO)OP(=O)(O)O,O=C(CO)OP(=O)([O-])O,313.6
bromo,O=C(CBr)OP(=O)(O)O,O=C(CBr)OP(=O)([O-])O,313.8
chloro,O=C(CCl)OP(=O)(O)O,O=C(CCl)OP(=O)([O-])O,314.0
mercapto,O=C(CS)OP(=O)(O)O,O=C(CS)OP(=O)([O-])O,314.1
cyanomethyl,N#CCCC(=O)OP(=O)(O)O,N#CCCC(=O)OP(=O)([O-])O,314.3
formyl,O=CCC(=O)OP(=O)(O)O,O=CCC(=O)OP(=O)([O-])O,314.6
acetyl,CC(=O)CC(=O)OP(=O)(O)O,CC(=O)CC(=O)OP(=O)([O-])O,314.6
4-pyridyl,O=C(Cc1ccncc1)OP(=O)(O)O,O=C(Cc1ccncc1)OP(=O)([O-])O,315.2
hydroxymethyl,O=C(CCO)OP(=O)(O)O,O=C(CCO)OP(=O)([O-])O,315.3
carbamoyl,NC(=O)CC(=O)OP(=O)(O)O,NC(=O)CC(=O)OP(=O)([O-])O,315.6
acetamido,CC(=O)NCC(=O)OP(=O)(O)O,CC(=O)NCC(=O)OP(=O)([O-])O,316.3
ethynyl,C#CCC(=O)OP(=O)(O)O,C#CCC(=O)OP(=O)([O-])O,316.4
2-thienyl,O=C(Cc1cccs1)OP(=O)(O)O,O=C(Cc1cccs1)OP(=O)([O-])O,317.1
chloromethyl,O=C(CCCl)OP(=O)(O)O,O=C(CCCl)OP(=O)([O-])O,317.1
methylsulfinyl,CS(=O)CC(=O)OP(=O)(O)O,CS(=O)CC(=O)OP(=O)([O-])O,317.2
fluoromethyl,O=C(CCF)OP(=O)(O)O,O=C(CCF)OP(=O)([O-])O,317.5
methoxycarbonyl,COC(=O)CC(=O)OP(=O)(O)O,COC(=O)CC(=O)OP(=O)([O-])O,317.8
propargyl,C#CCCC(=O)OP(=O)(O)O,C#CCCC(=O)OP(=O)([O-])O,318.3
methoxy,COCC(=O)OP(=O)(O)O,COCC(=O)OP(=O)([O-])O,318.6
silyl,O=C(C[SiH3])OP(=O)(O)O,O=C(C[SiH3])OP(=O)([O-])O,318.7
acetoxy,CC(=O)OCC(=O)OP(=O)(O)O,CC(=O)OCC(=O)OP(=O)([O-])O,319.1
vinyl,C=CCC(=O)OP(=O)(O)O,C=CCC(=O)OP(=O)([O-])O,319.1
amino,NCC(=O)OP(=O)(O)O,NCC(=O)OP(=O)([O-])O,319.5
allyl,C=CCCC(=O)OP(=O)(O)O,C=CCCC(=O)OP(=O)([O-])O,319.6
tert-butyl,CC(C)(C)CC(=O)OP(=O)(O)O,CC(C)(C)CC(=O)OP(=O)([O-])O,319.9
isopropenyl,C=C(C)CC(=O)OP(=O)(O)O,C=C(C)CC(=O)OP(=O)([O-])O,320.5
isopropyl,CC(C)CC(=O)OP(=O)(O)O,CC(C)CC(=O)OP(=O)([O-])O,320.6
cyclopropyl,O=C(CC1CC1)OP(=O)(O)O,O=C(CC1CC1)OP(=O)([O-])O,320.6
trimethylsilyl,C[Si](C)(C)CC(=O)OP(=O)(O)O,C[Si](C)(C)CC(=O)OP(=O)([O-])O,320.7
2-oxopropyl,CC(=O)CCC(=O)OP(=O)(O)O,CC(=O)CCC(=O)OP(=O)([O-])O,320.9
ethyl,CCCC(=O)OP(=O)(O)O,CCCC(=O)OP(=O)([O-])O,320.9
methoxymethyl,COCCC(=O)OP(=O)(O)O,COCCC(=O)OP(=O)([O-])O,321.1
cyclobutyl,O=C(CC1CCC1)OP(=O)(O)O,O=C(CC1CCC1)OP(=O)([O-])O,321.7
dimethylamino,CN(C)CC(=O)OP(=O)(O)O,CN(C)CC(=O)OP(=O)([O-])O,322.5